Distorted molecules: calculated positions (Å) and forces (eV/Å, ±0.009); atoms in the order of the SMILES, hydrogens last

O/N=C(\Cc1ccc(Cl)cc1)c1cccs1

Energy above the relaxed shape: 8.98 eV

atom x y z Fx Fy Fz
O1 2.35 -1.91 1.66 -0.87 -4.57 0.66
N2 2.46 -0.69 1.27 -1.04 4.70 -2.16
C3 1.61 -0.42 0.32 2.99 1.89 -1.99
C4 0.76 -1.48 -0.40 -1.39 3.68 3.43
C5 -0.64 -1.04 -0.02 -4.66 -0.68 2.87
C6 -1.82 -1.14 -0.82 21.31 -3.11 -8.26
C7 -2.96 -0.98 -0.77 -18.73 3.68 7.06
C8 -3.32 -0.66 0.59 -0.89 0.08 4.16
Cl9 -5.17 -0.46 1.13 2.57 -0.25 -1.00
C10 -2.35 -0.65 1.78 -5.10 0.26 -5.51
C11 -1.11 -0.83 1.33 8.34 -1.50 1.37
C12 1.89 1.07 -0.44 5.00 -10.24 11.90
C13 1.11 1.54 -1.22 -10.26 -0.01 -10.80
C14 1.40 2.78 -1.62 1.70 6.72 -0.76
C15 2.39 3.25 -0.72 -0.19 7.28 -3.81
S16 2.81 2.19 0.42 1.94 -1.46 1.50
H17 2.68 -1.95 2.54 0.73 -0.03 1.13
H18 0.81 -1.29 -1.40 0.65 -0.01 -3.25
H19 1.00 -2.44 -0.07 0.32 -1.52 0.25
H20 -1.48 -1.31 -1.95 -0.23 -0.21 1.73
H21 -3.88 -1.06 -1.29 0.14 -0.22 -1.77
H22 -2.80 -0.57 2.72 0.03 0.19 1.35
H23 -0.14 -0.98 2.15 -2.94 0.73 -1.89
H24 0.29 0.97 -1.81 1.55 0.76 1.41
H25 1.00 3.50 -2.44 0.60 -1.94 1.71
H26 2.89 4.49 -0.84 -1.58 -4.22 0.67

COc1ccc(COC[S@@](C)=O)cc1

Energy above the relaxed shape: 7.12 eV

atom x y z Fx Fy Fz
C1 0.32 2.95 3.88 -4.78 0.86 -1.20
O2 -0.70 1.97 3.55 -1.24 -1.31 -0.07
C3 -0.77 1.42 2.30 -0.74 -1.85 0.92
C4 -1.76 0.33 2.10 0.90 1.75 -3.58
C5 -1.99 -0.17 0.68 1.33 1.16 6.64
C6 -1.04 0.20 -0.19 1.02 -1.49 -4.78
C7 -1.15 -0.55 -1.71 4.21 -1.32 7.43
O8 -0.52 -1.96 -1.58 -4.42 1.15 -1.37
C9 0.68 -2.19 -1.12 2.93 3.27 4.67
S10 2.04 -1.47 -2.08 1.49 -8.20 -0.84
C11 1.42 -2.47 -3.62 -2.64 7.80 0.45
O12 1.97 -0.14 -2.45 -1.17 6.20 -1.09
C13 0.02 1.06 0.09 2.09 2.72 -2.44
C14 0.19 1.75 1.34 -13.28 -15.34 -3.72
H15 1.20 2.46 3.64 2.16 -0.07 0.55
H16 0.02 3.75 3.14 1.26 -0.02 0.96
H17 -0.09 3.22 4.89 1.78 -0.10 -0.81
H18 -2.46 0.06 2.86 -0.05 -0.01 0.53
H19 -2.59 -1.05 0.65 -0.86 -0.37 -0.73
H20 -2.11 -0.62 -1.93 -4.01 -1.17 -1.04
H21 -0.64 0.06 -2.32 2.34 1.87 -2.87
H22 0.96 -3.24 -0.87 -0.51 0.48 -0.68
H23 0.96 -1.58 0.05 -1.02 -1.51 -2.84
H24 0.36 -1.96 -3.88 2.29 -1.38 0.78
H25 1.34 -3.41 -3.41 -0.58 -5.89 1.37
H26 1.99 -2.27 -4.46 1.63 0.36 -1.41
H27 0.76 1.43 -0.92 -2.15 -1.40 3.32
H28 0.72 2.39 1.42 12.01 13.82 1.84